Computed enthalpies of isomers of C11H8BrNO2 (isolated molecules, 298.15 K, ±0.2 kcal/mol)

{"isomer": "N#Cc1ccc(/C=C\\C(=O)OCBr)cc1", "delta_h_relative_to_the_lowest_isomer_listed_kcal_per_mol": 4.6}
{"isomer": "N#Cc1ccc(/C=C/C(=O)OCBr)cc1", "delta_h_relative_to_the_lowest_isomer_listed_kcal_per_mol": 0.0}